Computed geometry (gas phase, Å, at the energy minimum)

28
C12H14N2
C 3.00 -0.36 -1.20
C -0.51 -1.14 -1.12
H 1.07 -2.27 -1.87
H -1.13 -2.01 -0.94
C -0.17 1.33 -1.00
C -1.21 0.04 3.04
C -1.61 0.19 0.68
H 1.87 -0.13 -2.98
H -0.53 -0.08 3.87
C 1.05 1.18 -1.52
H -4.39 0.47 2.59
N -2.50 0.19 3.35
H -0.52 2.32 -0.74
H 3.68 0.44 -1.49
C -1.12 0.19 -0.76
C 0.71 -1.28 -1.63
H 1.67 2.05 -1.67
H -3.69 0.48 0.21
H 2.36 -1.17 0.55
H -2.01 0.34 -1.39
H 0.34 -0.10 1.55
H 2.58 0.44 0.63
H 3.44 -1.29 -1.57
C 1.65 -0.14 -1.90
C -3.34 0.35 2.33
N 2.97 -0.42 0.25
C -2.95 0.35 0.99
C -0.72 0.03 1.74
SMILES: NC[C@H]1C=C[C@@H](c2ccncc2)C=C1

24
C7H12F3NO
H -2.23 1.08 0.13
H 1.32 1.20 -2.14
C -0.13 0.66 1.51
C 0.83 -1.71 -0.98
C 0.67 -0.25 -0.61
H 0.73 0.26 3.43
C 0.53 -0.28 2.50
H -2.05 -0.18 -1.09
H 1.48 -0.65 2.11
H 0.16 0.00 -2.71
H -0.64 -1.69 1.98
F 1.08 -2.46 0.10
H 1.59 0.03 -0.10
H 0.53 1.52 1.31
N -0.48 -0.08 0.29
C 0.43 0.63 -1.86
C -0.76 1.51 -1.46
H -1.05 1.02 1.94
H -1.35 1.83 -2.32
F -0.26 -2.20 -1.57
H -0.42 2.40 -0.93
F 1.85 -1.87 -1.83
O -0.33 -1.35 2.82
C -1.52 0.58 -0.52
SMILES: OCCN1CCC[C@@H]1C(F)(F)F